**Bonds broken and formed, calculated (gas phase, 298.15 K, bond dissociation enthalpies in kcal/mol, machine-learned potential, ±0.5 kcal/mol)**

FC(F)c1cncnc1 + Br -> FC(F)Br + c1cncnc1
Broken: C-C in FC(F)c1cncnc1 105.4, Br-H in Br 87.2
Formed: C-Br in FC(F)Br 70.0, C-H in c1cncnc1 114.1
ΔH = 192.6 - 184.1 = 8.5 kcal/mol

FCc1nc[nH]n1 + ClCl -> FCc1n[nH]c(Cl)n1 + Cl
Broken: C-H in FCc1nc[nH]n1 118.5, Cl-Cl in ClCl 57.8
Formed: C-Cl in FCc1n[nH]c(Cl)n1 99.3, H-Cl in Cl 103.0
ΔH = 176.3 - 202.3 = -26.0 kcal/mol